**Geometry, computed (isolated molecules, Å, at the energy minimum)**

21
C7H12BrN
H -2.260 -2.086 -1.038
H 2.220 2.373 0.333
C -0.328 2.402 -0.132
H 1.638 -1.285 0.055
N 0.466 1.270 0.288
H -2.126 0.493 -0.550
C -1.682 -1.713 -0.193
C -0.281 -2.335 -0.140
Br 0.820 -1.377 2.375
C 1.883 1.393 0.002
H 0.186 3.318 0.148
H -2.249 -1.940 0.713
H -0.218 -3.250 0.442
H -0.504 2.412 -1.216
H 2.110 1.292 -1.067
C -1.383 -0.244 -0.288
C 0.616 -1.232 0.411
H -1.292 2.380 0.373
C -0.116 0.034 0.084
H 0.054 -2.550 -1.156
H 2.444 0.646 0.557
SMILES: CN(C)C1=CCC[C@@H]1Br

27
C9H15NO2
H -2.701 0.608 -0.711
C 1.907 -1.775 1.484
H 1.140 0.177 1.638
C -1.817 -0.003 -0.612
H -2.464 -1.928 -1.390
H -0.107 -2.804 -0.211
C -1.856 -1.506 -0.590
H -0.141 -2.035 -1.789
N -0.176 1.779 -0.184
C 1.068 2.185 -0.817
H -0.837 3.743 -0.084
H 0.984 2.234 -1.910
O 2.009 -2.117 2.787
H -2.275 -1.875 0.351
O 2.648 -2.218 0.645
C -1.226 2.761 -0.345
H -0.060 -1.071 1.861
H 1.327 -0.537 -0.800
C -0.372 -1.887 -0.735
H 1.343 3.171 -0.448
C 0.800 -0.787 1.252
C -0.572 0.461 -0.401
H 1.868 1.495 -0.564
C 0.416 -0.672 -0.220
H -1.610 2.796 -1.373
H 2.758 -2.724 2.846
H -2.053 2.526 0.323
SMILES: CN(C)C1=CCC[C@@H]1CC(=O)O

24
C8H14FN
H 2.418 -1.559 -1.157
H 2.443 -1.193 1.241
C -1.842 0.983 1.611
N -1.154 0.895 0.341
H -1.497 1.060 -1.721
H 0.034 -0.403 -1.870
C -2.057 0.962 -0.796
H -1.124 1.180 2.404
C 1.540 0.926 -1.188
H -2.688 1.842 -0.690
H -0.049 -0.820 2.307
C 0.650 -0.282 -0.979
C 1.516 -1.633 0.862
H 0.887 -2.419 -1.045
H -2.552 1.806 1.573
C 0.319 -0.830 1.293
H -2.703 0.078 -0.871
H -2.384 0.060 1.855
H 1.490 -2.662 1.223
H 2.266 1.016 -0.378
F 2.250 0.792 -2.377
C 1.443 -1.560 -0.672
H 0.959 1.845 -1.252
C -0.164 -0.082 0.284
SMILES: CN(C)C1=CCC[C@@H]1CF

23
C7H14N2
C 0.479 -1.226 2.198
H -1.920 -0.654 1.294
C -1.474 -0.225 0.409
C -2.283 0.387 -0.703
H 2.825 -0.198 1.633
H 0.374 1.663 -0.897
H 1.355 -1.642 2.691
H 1.724 1.180 1.815
H -3.127 -0.230 -1.012
H -0.213 -2.036 1.973
H 2.335 0.713 0.203
C 0.123 0.619 -1.115
H -1.242 -0.354 -2.439
C 2.001 0.339 1.166
H -2.693 1.355 -0.400
H -0.016 -0.530 2.889
H -1.426 1.401 -2.470
H 1.306 0.463 -2.768
N 0.892 -0.582 0.971
N 1.256 0.057 -1.843
H 1.119 -0.940 -1.962
C -1.243 0.546 -1.820
C -0.152 -0.107 0.188
SMILES: CN(C)C1=CCC[C@@H]1N

21
C7H12BrN
H -2.618 -2.019 0.125
H 1.807 1.848 -0.002
H -1.832 0.099 1.639
C -0.999 0.992 -0.192
C -0.034 -0.016 -0.872
H 0.162 0.274 -1.905
H 2.220 1.113 -1.565
Br -0.272 -2.814 -1.743
H 3.143 0.693 -0.120
H 0.579 -1.397 1.314
H 0.837 0.300 1.774
C -1.932 -1.206 -0.058
C 2.147 0.924 -0.495
H 2.217 -0.773 1.503
H -1.496 1.578 -0.964
C 1.215 -0.528 1.156
H -0.466 1.689 0.454
H -3.050 0.572 0.469
C -2.048 0.157 0.569
C -0.851 -1.281 -0.831
N 1.273 -0.207 -0.257
SMILES: CN(C)[C@@H]1CCC=C1Br

28
C10H17N
H 1.465 2.627 1.231
H -0.431 1.455 0.768
H -1.004 -2.274 2.218
C -1.663 -0.622 -2.706
C -0.693 0.002 -1.748
H -0.190 0.341 2.861
H 3.173 -0.037 -0.526
H -2.357 -1.352 -2.318
C -1.855 0.808 -2.287
H 0.273 0.282 -2.145
C 2.262 -0.355 -0.021
H -2.126 -0.930 2.263
H 1.741 -1.066 -0.661
H -2.659 1.018 -1.597
C -1.370 -1.330 0.297
C 0.077 0.488 0.675
C -0.688 -0.360 -0.319
C -1.208 -1.291 1.791
C -0.044 -0.306 1.998
H 3.037 2.048 0.667
H 0.877 -0.866 2.165
H 2.557 -0.878 0.900
N 1.427 0.808 0.213
C 2.087 1.742 1.103
H 2.292 1.316 2.097
H -2.015 -2.040 -0.202
H -1.321 -0.813 -3.711
H -1.644 1.585 -3.005
SMILES: CN(C)[C@@H]1CCC=C1C1CC1